# Reaction enthalpies from bond strengths (computed, isolated molecules, 298.15 K, bond dissociation enthalpies in kJ/mol, machine-learned potential, ±2 kJ/mol)

CC(C)(C)C1CCCC1S + hydrogen sulfide (S) -> SC1CCCC1S + isobutane (CC(C)C)
Broken: C-C in CC(C)(C)C1CCCC1S 344, S-H in hydrogen sulfide (S) 380
Formed: C-S in SC1CCCC1S 303, C-H in isobutane (CC(C)C) 405
ΔH = 724 - 708 = 16 kJ/mol

CSc1cccc(C(=O)CC(C)(C)C)c1 + hydrogen chloride (Cl) -> CC(C)(C)CC(=O)c1cccc(SCCl)c1 + hydrogen ([H][H])
Broken: C-H in CSc1cccc(C(=O)CC(C)(C)C)c1 396, Cl-H in hydrogen chloride (Cl) 431
Formed: C-Cl in CC(C)(C)CC(=O)c1cccc(SCCl)c1 316, H-H in hydrogen ([H][H]) 435
ΔH = 827 - 751 = 76 kJ/mol

C=Cc1nc(Br)co1 + hydrogen bromide (Br) -> C=CBr + Brc1cocn1
Broken: C-C in C=Cc1nc(Br)co1 529, Br-H in hydrogen bromide (Br) 365
Formed: C-Br in C=CBr 334, C-H in Brc1cocn1 500
ΔH = 894 - 834 = 60 kJ/mol